Conformers (computed, gas phase, atoms numbered as in the SMILES, hydrogens last, from a machine-learned potential, ±0.004 eV):

CC#CCC(OC)(OC)c1ccncc1:

conformer: shape | ΔE (eV)
1: C3-C4-C5-O6 176°; C4-C5-O6-C7 -177°; C4-C5-O8-C9 52°; C4-C5-C10-C11 -74° | 0.000
2: C3-C4-C5-O6 -174°; C4-C5-O6-C7 -58°; C4-C5-O8-C9 174°; C4-C5-C10-C11 -93° | 0.078
3: C3-C4-C5-O6 47°; C4-C5-O6-C7 -178°; C4-C5-O8-C9 60°; C4-C5-C10-C11 -76° | 0.119
4: C3-C4-C5-O6 -83°; C4-C5-O6-C7 50°; C4-C5-O8-C9 175°; C4-C5-C10-C11 -138° | 0.207
5: C3-C4-C5-O6 52°; C4-C5-O6-C7 45°; C4-C5-O8-C9 176°; C4-C5-C10-C11 52° | 0.234

CN(c1cocn1)c1cc(C(N)=O)cc2sc(N)nc12:

1: C1-N2-C3-C4 0°; C1-N2-C8-C9 -137°; C9-C10-C11-N12 -20°; C10-C11-N12-H27 -21°; S16-C17-N18-H30 -30° | 0.000
2: C1-N2-C3-C4 -137°; C1-N2-C8-C9 19°; C9-C10-C11-N12 -20°; C10-C11-N12-H27 -23°; S16-C17-N18-H30 -167° | 0.019
3: C1-N2-C3-C4 -161°; C1-N2-C8-C9 -139°; C9-C10-C11-N12 16°; C10-C11-N12-H27 172°; S16-C17-N18-H30 -28° | 0.037
4: C1-N2-C3-C4 178°; C1-N2-C8-C9 -122°; C9-C10-C11-N12 14°; C10-C11-N12-H27 172°; S16-C17-N18-H30 167° | 0.051
5: C1-N2-C3-C4 174°; C1-N2-C8-C9 140°; C9-C10-C11-N12 -159°; C10-C11-N12-H27 24°; S16-C17-N18-H30 -29° | 0.052

O=C(Oc1nnno1)c1cnncn1:

1: O1-C2-O3-C4 0°; C2-O3-C4-N5 -102°; O1-C2-C9-C10 1° | 0.000
2: O1-C2-O3-C4 0°; C2-O3-C4-N5 -103°; O1-C2-C9-C10 -179° | 0.054

O=[N+]([O-])c1ccc2ccc(CO)nc2c1:

1: O1-N2-C4-C5 -1°; C9-C10-C11-O12 180°; C10-C11-O12-H22 0°; hydrogen bond O12-H···N13 2.00 Å | 0.000
2: O1-N2-C4-C5 0°; C9-C10-C11-O12 1°; C10-C11-O12-H22 179° | 0.093

CN[C@](C(N)=O)([C@H](N)Cl)N1CC1:

1: C1-N2-C3-C4 -82°; N2-C3-C4-N5 -3°; C3-C4-N5-H17 -168°; N2-C3-C7-N8 59°; C3-C7-N8-H20 -60° | 0.000
2: C1-N2-C3-C4 -72°; N2-C3-C4-N5 -41°; C3-C4-N5-H17 177°; N2-C3-C7-N8 -66°; C3-C7-N8-H20 -56° | 0.018
3: C1-N2-C3-C4 -163°; N2-C3-C4-N5 21°; C3-C4-N5-H17 175°; N2-C3-C7-N8 -179°; C3-C7-N8-H20 179°; hydrogen bond N8-H···O6 2.02 Å | 0.064
4: C1-N2-C3-C4 179°; N2-C3-C4-N5 -1°; C3-C4-N5-H17 -24°; N2-C3-C7-N8 48°; C3-C7-N8-H20 -57° | 0.128
5: C1-N2-C3-C4 75°; N2-C3-C4-N5 22°; C3-C4-N5-H17 179°; N2-C3-C7-N8 74°; C3-C7-N8-H20 -169°; hydrogen bond N8-H···O6 2.25 Å | 0.138

CP(C)/C=C/[C@H](O)C(F)F:

1: C1-P2-C4-C5 -131°; C4-C5-C6-O7 1°; C5-C6-O7-H20 177°; C5-C6-C8-F9 -62° | 0.000
2: C1-P2-C4-C5 -128°; C4-C5-C6-O7 -8°; C5-C6-O7-H20 -57°; C5-C6-C8-F9 62° | 0.029
3: C1-P2-C4-C5 -132°; C4-C5-C6-O7 -137°; C5-C6-O7-H20 -178°; C5-C6-C8-F9 -68° | 0.039
4: C1-P2-C4-C5 -134°; C4-C5-C6-O7 -122°; C5-C6-O7-H20 -57°; C5-C6-C8-F9 59° | 0.065
5: C1-P2-C4-C5 -130°; C4-C5-C6-O7 7°; C5-C6-O7-H20 65°; C5-C6-C8-F9 -53° | 0.075